Calculated bonds broken and formed (gas phase, 298.15 K, bond dissociation enthalpies in kcal/mol, ±0.5 kcal/mol):

COC(=O)C=CCC=O + O → COC(=O)C=CCO + C=O: ΔH 19.5 kcal/mol
  broken: C-C in COC(=O)C=CCC=O 66.2, O-H in O 118.6
  formed: C-O in COC(=O)C=CCO 77.2, C-H in C=O 88.1

CN(C=C[N+](=O)[O-])CC(=O)O + N → CN(C=CN)CC(=O)O + O=[NH+][O-]: ΔH 13.0 kcal/mol
  broken: C-N in CN(C=C[N+](=O)[O-])CC(=O)O 76.7, N-H in N 107.2
  formed: C-N in CN(C=CN)CC(=O)O 100.5, N-H in O=[NH+][O-] 70.4